## Electron affinities of radicals, computed (isolated molecules, 298.15 K, ±0.5 kcal/mol)

radical           anion              electron affinity (kcal/mol)
CS[C](O)C(=O)OCO  CS[C-](O)C(=O)OCO  41.5